Calculated enthalpies of isomers (isolated molecules, 298.15 K)

**C10H15NSi (±0.9 kJ/mol)**

{"isomer": "[SiH3][C@@H]1CC[C@@H](c2ccncc2)C1", "enthalpy_above_the_lowest_of_these_kj_per_mol": 0.6}
{"isomer": "[SiH3][C@@H]1CC[C@H](c2ccncc2)C1", "enthalpy_above_the_lowest_of_these_kj_per_mol": 0.0}

**C12H10F3NS (±3 kJ/mol)**

{"isomer": "NCc1ccc(-c2ccc(C(F)(F)F)cc2)s1", "enthalpy_above_the_lowest_of_these_kj_per_mol": 6.3}
{"isomer": "CSc1ccc(-c2ccc(C(F)(F)F)cc2)[nH]1", "enthalpy_above_the_lowest_of_these_kj_per_mol": 0.0}